## Computed geometry of C=C(CO/C=C\c1cccs1)[Si](C)(C)C, C12H18OSSi (gas phase, Å, at the energy minimum)

Rotational constants (GHz): 0.877, 0.258, 0.236

33
C12H18OSSi
C -1.141 -3.379 -1.135
C -0.570 4.097 -0.646
H 0.585 -3.839 1.034
C 0.117 2.979 -0.107
H -0.479 4.424 -1.670
O 1.529 0.477 0.565
H 0.610 0.071 -2.208
H -0.411 -4.051 -1.589
H -1.984 5.593 0.136
C 1.060 0.686 1.820
H 0.932 -1.528 -2.891
H -0.654 -0.783 -3.090
H -1.506 -3.845 -0.218
H 2.137 -3.112 1.713
C 0.301 1.744 2.139
H -1.989 -3.293 -1.816
H 2.861 -0.999 1.150
C 1.274 -3.005 1.062
H 2.635 -0.732 -0.587
S -1.275 3.958 1.799
H 0.002 1.819 3.175
C -1.362 4.726 0.274
H -2.586 -0.551 -0.639
C -1.699 -0.606 -0.004
C 1.084 -1.904 0.324
Si -0.411 -1.692 -0.803
C 2.118 -0.813 0.368
H 1.341 -0.050 2.563
H -1.331 0.408 0.151
H 0.796 2.353 -0.662
C -0.163 2.769 1.225
C 0.179 -0.914 -2.396
H -2.004 -1.007 0.963